## Effects of one substituent (computed, gas phase, 298.15 K, machine-learned potential, ±0.7 kcal/mol)

### Oxidation of the C(=O)-H group with hydrogen peroxide with OO

substituent,molecule,product,reaction enthalpy (kcal/mol)
4-aminophenyl,C#CCCN(C=O)Cc1ccc(N)cc1,C#CCCN(Cc1ccc(N)cc1)C(=O)O + O,-81.8
H,C#CCCN(C)C=O,C#CCCN(C)C(=O)O + O,-81.5
aminomethyl,C#CCCN(C=O)CCN,C#CCCN(CCN)C(=O)O + O,-81.5
difluoromethyl,C#CCCN(C=O)CC(F)F,C#CCCN(CC(F)F)C(=O)O + O,-82.6
allyl,C#CCCN(C=O)CCC=C,C#CCCN(CCC=C)C(=O)O + O,-81.7
vinyl,C#CCCN(C=O)CC=C,C#CCCN(CC=C)C(=O)O + O,-81.9
hydroxy,C#CCCN(C=O)CO,C#CCCN(CO)C(=O)O + O,-82.1
2-furyl,C#CCCN(C=O)Cc1ccco1,C#CCCN(Cc1ccco1)C(=O)O + O,-82.3

### Proton affinity

substituent,molecule,product,proton affinity (kcal/mol)
phenyl,O=C(O)CC(=O)NCc1ccccc1,O=C(O)CC(=[OH+])NCc1ccccc1,218.5
ethyl,CCCNC(=O)CC(=O)O,CCCNC(=[OH+])CC(=O)O,217.6
acetamido,CC(=O)NCNC(=O)CC(=O)O,CC(=O)NCNC(=[OH+])CC(=O)O,217.9
methylsulfonyl,CS(=O)(=O)CNC(=O)CC(=O)O,CS(=O)(=O)CNC(=[OH+])CC(=O)O,210.0
H,CNC(=O)CC(=O)O,CNC(=[OH+])CC(=O)O,215.7
hydroxy,O=C(O)CC(=O)NCO,O=C(O)CC(=[OH+])NCO,210.6
isopropyl,CC(C)CNC(=O)CC(=O)O,CC(C)CNC(=[OH+])CC(=O)O,218.1
cyano,N#CCNC(=O)CC(=O)O,N#CCNC(=[OH+])CC(=O)O,204.9